**Reaction enthalpies from bond strengths (computed, isolated molecules, 298.15 K, bond dissociation enthalpies in kJ/mol, from a machine-learned potential, ±3 kJ/mol)**

CC(=O)Nc1cc2ccc([N+](=O)[O-])cc2o1 + hydrogen chloride, Cl → CC(=O)Nc1cc2ccc([N+](=O)[O-])c(Cl)c2o1 + hydrogen, [H][H]; broken C-H in CC(=O)Nc1cc2ccc([N+](=O)[O-])cc2o1 492.9, Cl-H in hydrogen chloride, Cl 431.1; formed C-Cl in CC(=O)Nc1cc2ccc([N+](=O)[O-])c(Cl)c2o1 390.2, H-H in hydrogen, [H][H] 435.4; ΔH 924.0 - 825.6 = 98.4 kJ/mol

CC(=C=O)C(C)(C)C + methane, C → ethane, CC + CC(=C=O)C(C)C; broken C-C in CC(=C=O)C(C)(C)C 326.0, C-H in methane, C 438.0; formed C-C in ethane, CC 376.5, C-H in CC(=C=O)C(C)C 367.2; ΔH 764.0 - 743.7 = 20.3 kJ/mol

CN(C)c1cccc(NC(=O)CCl)c1 + ammonia, N → CN(C)c1cccc(N)c1 + NC(=O)CCl; broken C-N in CN(C)c1cccc(NC(=O)CCl)c1 476.1, N-H in ammonia, N 448.6; formed C-N in CN(C)c1cccc(N)c1 433.5, N-H in NC(=O)CCl 481.1; ΔH 924.7 - 914.6 = 10.1 kJ/mol